Conformers (computed, gas phase, atoms numbered as in the SMILES, hydrogens last, machine-learned potential, ±0.1 kcal/mol)

**O/N=C(\COC(F)(F)F)B(O)O**

conformer,shape,ΔE (kcal/mol)
1,H13-O1-N2-C3 179°; N2-C3-C4-O5 80°; C3-C4-O5-C6 179°; C4-O5-C6-F7 180°; N2-C3-B10-O11 -2°,0.00
2,H13-O1-N2-C3 -179°; N2-C3-C4-O5 169°; C3-C4-O5-C6 -98°; C4-O5-C6-F7 174°; N2-C3-B10-O11 -7°; hydrogen bond O11-H···N2 2.27 Å; hydrogen bond O12-H···O5 2.06 Å,0.05
3,H13-O1-N2-C3 -179°; N2-C3-C4-O5 -69°; C3-C4-O5-C6 -84°; C4-O5-C6-F7 179°; N2-C3-B10-O11 -175°,0.09
4,H13-O1-N2-C3 179°; N2-C3-C4-O5 74°; C3-C4-O5-C6 97°; C4-O5-C6-F7 65°; N2-C3-B10-O11 -172°; hydrogen bond O12-H···N2 2.28 Å,3.85
5,H13-O1-N2-C3 -180°; N2-C3-C4-O5 96°; C3-C4-O5-C6 179°; C4-O5-C6-F7 61°; N2-C3-B10-O11 172°,6.32

**O/N=C(/COC(F)(F)F)[C@@H]1CO1**

conformer,shape,ΔE (kcal/mol)
1,H13-O1-N2-C3 -178°; N2-C3-C4-O5 113°; C3-C4-O5-C6 171°; C4-O5-C6-F7 59°; N2-C3-C10-C11 -126°,0.00
2,H13-O1-N2-C3 -179°; N2-C3-C4-O5 117°; C3-C4-O5-C6 -75°; C4-O5-C6-F7 70°; N2-C3-C10-C11 -132°,0.51
3,H13-O1-N2-C3 -178°; N2-C3-C4-O5 -109°; C3-C4-O5-C6 -168°; C4-O5-C6-F7 -59°; N2-C3-C10-C11 -110°,1.13
4,H13-O1-N2-C3 -178°; N2-C3-C4-O5 -119°; C3-C4-O5-C6 73°; C4-O5-C6-F7 52°; N2-C3-C10-C11 -101°,1.71

**O/N=C(\COC(F)(F)F)[C@@H]1CO1**

conformer,shape,ΔE (kcal/mol)
1,H13-O1-N2-C3 -180°; N2-C3-C4-O5 108°; C3-C4-O5-C6 -80°; C4-O5-C6-F7 -174°; N2-C3-C10-C11 -154°,0.00
2,H13-O1-N2-C3 179°; N2-C3-C4-O5 -170°; C3-C4-O5-C6 -177°; C4-O5-C6-F7 180°; N2-C3-C10-C11 -30°,1.13
3,H13-O1-N2-C3 178°; N2-C3-C4-O5 -161°; C3-C4-O5-C6 91°; C4-O5-C6-F7 62°; N2-C3-C10-C11 -32°,1.40
4,H13-O1-N2-C3 -179°; N2-C3-C4-O5 -71°; C3-C4-O5-C6 -85°; C4-O5-C6-F7 59°; N2-C3-C10-C11 -36°,2.78

**O/N=C(/COc1ccccc1)B(O)O**

conformer,shape,ΔE (kcal/mol)
1,H15-O1-N2-C3 179°; N2-C3-C4-O5 111°; C3-C4-O5-C6 174°; C4-O5-C6-C7 3°; N2-C3-B12-O13 167°; hydrogen bond O14-H···O1 1.94 Å,0.00
2,H15-O1-N2-C3 178°; N2-C3-C4-O5 120°; C3-C4-O5-C6 -79°; C4-O5-C6-C7 180°; N2-C3-B12-O13 164°; hydrogen bond O14-H···O1 1.94 Å,0.25
3,H15-O1-N2-C3 3°; N2-C3-C4-O5 -134°; C3-C4-O5-C6 75°; C4-O5-C6-C7 2°; N2-C3-B12-O13 -13°; hydrogen bond O1-H···O13 1.85 Å,1.15

**O/N=C(/COc1ccccc1)C(F)(F)F**

conformer,shape,ΔE (kcal/mol)
1,H16-O1-N2-C3 -180°; N2-C3-C4-O5 -111°; C3-C4-O5-C6 -174°; C4-O5-C6-C7 174°; N2-C3-C12-F13 63°,0.00
2,H16-O1-N2-C3 179°; N2-C3-C4-O5 118°; C3-C4-O5-C6 -78°; C4-O5-C6-C7 179°; N2-C3-C12-F13 55°,0.14
3,H16-O1-N2-C3 -179°; N2-C3-C4-O5 -118°; C3-C4-O5-C6 75°; C4-O5-C6-C7 6°; N2-C3-C12-F13 67°,0.16
4,H16-O1-N2-C3 180°; N2-C3-C4-O5 0°; C3-C4-O5-C6 79°; C4-O5-C6-C7 -4°; N2-C3-C12-F13 178°,1.45

**O/N=C(\COc1ccccc1)C(F)(F)F**

conformer,shape,ΔE (kcal/mol)
1,H16-O1-N2-C3 179°; N2-C3-C4-O5 -137°; C3-C4-O5-C6 73°; C4-O5-C6-C7 -177°; N2-C3-C12-F13 -135°,0.00
2,H16-O1-N2-C3 -180°; N2-C3-C4-O5 179°; C3-C4-O5-C6 179°; C4-O5-C6-C7 1°; N2-C3-C12-F13 -120°,0.77
3,H16-O1-N2-C3 178°; N2-C3-C4-O5 -156°; C3-C4-O5-C6 -175°; C4-O5-C6-C7 -5°; N2-C3-C12-F13 -9°,0.95
4,H16-O1-N2-C3 179°; N2-C3-C4-O5 82°; C3-C4-O5-C6 -179°; C4-O5-C6-C7 -178°; N2-C3-C12-F13 -6°,0.96